## Calculated electron affinities of radicals (gas phase, 298.15 K, ±0.5 kcal/mol)

{"radical": "CN(C)C1C[C](C#N)CCC1=O", "anion": "CN(C)C1C[C-](C#N)CCC1=O", "electron_affinity_kcal_per_mol": 38.2}
{"radical": "CN(C)[C]1CC(C#N)CCC1=O", "anion": "CN(C)[C-]1CC(C#N)CCC1=O", "electron_affinity_kcal_per_mol": 39.9}
{"radical": "CN(C)C1CC(C#N)C[CH]C1=O", "anion": "CN(C)C1CC(C#N)C[CH-]C1=O", "electron_affinity_kcal_per_mol": 52.2}